## Geometry (calculated, gas phase, Å, at the energy minimum)

26
C8H16OS
C 0.9620 -0.1676 0.6835
C -0.4101 0.5865 2.9581
H -0.5576 0.4454 4.0261
S 0.9020 -0.5359 2.4504
C 0.3378 -1.9781 -0.8001
H 2.3956 -2.3588 -1.4711
H -1.0792 -0.9853 0.5437
H -0.2844 -2.2876 -1.6367
H 3.0097 -0.0883 -0.1019
H -1.3427 0.3662 2.4419
H -2.4156 1.4767 -2.5467
C 1.7456 -1.5338 -1.1863
O -0.6552 0.1468 -1.1260
H 0.3914 -2.7954 -0.0783
C -1.8751 2.0599 -1.8043
H -2.3632 0.7554 -0.1559
H 1.6916 -0.8364 -2.0217
H 2.6247 -1.5562 0.7824
H -0.9476 1.7769 0.1170
C -1.4781 1.1867 -0.6395
C 2.2261 -0.8206 0.0798
H -2.5143 2.8739 -1.4655
H 0.9829 0.9157 0.5637
H -0.1217 1.6199 2.7739
C -0.2332 -0.7504 -0.1102
H -0.9914 2.4844 -2.2764

Structure: CCO[C@H]1CCC[C@@H]1SC

30
C9H17NO2S
C 0.5873 0.1806 0.7634
C -1.4058 -2.2964 -1.6545
C -0.9246 -0.2430 2.6284
H 0.5114 2.5699 -2.4153
H 1.6005 1.0117 2.4879
H -1.9530 -0.4403 2.9228
H 2.0338 1.9260 -0.5456
H -0.4217 1.6305 3.6618
H -1.4931 -0.2562 0.5633
H -0.2660 -0.8149 3.2866
C 0.7575 1.2666 1.8448
H -1.3119 1.8212 2.1533
H 2.2449 0.3238 -1.2612
H 0.9623 2.2381 1.3977
S -0.5314 -2.4073 0.9822
H -2.4026 -0.7631 -2.5286
C 1.5498 1.1659 -1.1655
C -0.1875 -2.5590 -0.7893
H 0.6468 -1.9104 -1.0562
H -0.9768 -0.2750 -1.6461
C -0.6613 -0.6181 1.1701
H 2.0877 2.0647 -3.0348
C -0.5408 1.2343 2.6552
N -1.5691 -0.9999 -2.0219
H 1.4639 -0.4736 0.7188
O -2.1603 -3.1876 -1.9924
H 0.1011 -3.5964 -0.9356
H 0.7098 0.9651 -3.1324
C 1.1906 1.7260 -2.5195
O 0.3582 0.7170 -0.5374

Structure: CCO[C@H]1CCC[C@@H]1SCC(N)=O

34
C10H21FOSi
C -1.5454 -0.8264 -1.6141
C -0.9782 -0.3322 2.4942
H -0.0118 1.6199 2.8381
H -1.8015 0.1594 1.9748
H -1.3257 -0.6162 3.4860
H -1.7238 0.2457 -1.5532
F 1.7292 -3.4703 -1.0081
C 0.4291 -3.0824 -1.3869
H 0.2969 -3.3745 -2.4312
H -0.3680 2.9721 -1.8022
H 1.7831 0.8658 0.9947
C 0.2254 0.6046 2.5233
C 1.4551 -0.3477 -2.2060
H -0.0115 3.1043 1.2319
Si 0.2120 -1.2170 -1.1212
C -0.6176 3.3647 -0.8178
O -0.0637 1.3064 0.2069
H 1.4153 0.7308 -2.0561
H -0.4413 4.4392 -0.8168
H -0.2695 -3.6727 -0.7891
H -1.3016 -2.0349 1.1650
H -1.6758 3.1862 -0.6343
C 0.2180 2.6913 0.2445
H -1.7382 -1.1529 -2.6377
C -0.4799 -1.5300 1.6749
H 1.5388 -1.4471 0.8733
C 0.7453 0.5290 1.0896
H 0.9926 0.2141 3.1965
H 1.2604 -0.5525 -3.2599
C 0.5828 -0.9451 0.7000
H -2.2678 -1.3250 -0.9664
H 1.2872 2.8513 0.0597
H -0.0159 -2.2671 2.3306
H 2.4661 -0.6908 -1.9830

Structure: CCO[C@H]1CCC[C@H]1[Si](C)(C)CF

34
C10H21FOSi
H 0.8475 2.8032 0.5772
O 1.9018 1.0600 0.2893
H 3.1652 3.0135 1.4969
H -1.6066 0.3994 -2.4590
H -2.2612 -2.8679 0.3205
H 0.5058 1.5259 1.7491
C -2.3216 1.1307 0.6168
C 0.1254 -0.6441 0.1328
H 2.8055 -1.5151 -0.1910
F -2.0595 1.1357 1.9998
C -2.1100 -0.4348 -1.9674
H -1.7916 -1.3524 -2.4646
H 0.3526 1.2365 -1.0356
H 0.7790 -2.7224 0.4649
H -3.1821 -0.3253 -2.1368
C -2.6148 -1.9048 0.6911
H 0.3091 -0.5370 1.2052
H 2.8159 1.7340 2.6627
H -3.6895 -1.8511 0.5118
H -3.3970 1.2738 0.4907
H 2.4157 -2.4101 -1.6647
C 0.7047 -2.0019 -0.3482
H 0.0663 -2.4513 -1.1157
C 2.0560 -1.6517 -0.9711
H 2.6559 0.2494 -1.9279
H -2.4519 -1.8773 1.7689
H 1.1474 -0.4650 -2.5234
H -1.8204 2.0019 0.1887
C 2.3761 2.5392 2.0773
H 1.9535 3.2750 2.7600
C 1.7694 -0.3108 -1.6379
Si -1.7190 -0.4973 -0.1395
C 1.3037 1.9959 1.1651
C 0.9687 0.4462 -0.5863

Structure: CCO[C@H]1CCC[C@@H]1[Si](C)(C)CF

47
C14H28BNO3
H 3.6547 -0.8333 -1.0835
H 2.1443 -2.4705 2.4371
H -4.5330 -1.5269 0.6068
H 4.5271 -1.9759 -0.0756
H -1.8291 2.8032 -1.5951
C -0.9388 0.9829 0.2767
H 3.4284 -1.2548 2.6132
H -0.0317 0.5872 -2.6564
H -0.4472 3.4357 0.8305
H -3.4962 1.1181 -1.3488
H -1.5263 1.8963 0.4443
N 2.6375 -1.4817 0.6444
H -1.3550 0.2164 2.2394
O 2.3030 2.8245 -0.5923
C 3.0019 -2.0212 1.9456
H 0.0180 1.3090 2.1629
C 1.2732 0.1202 -0.6248
H 0.0014 -1.5621 1.1185
B 1.0187 2.6286 -0.1747
H 0.8228 -0.7463 -1.1203
H -1.3182 -0.8368 -0.7867
C -2.5182 0.7477 -1.6612
O -2.8829 -0.3902 0.4699
H -1.9264 2.1393 -3.2072
H 0.4484 2.2645 -2.5900
C 0.4825 -0.6918 1.5749
H -2.6848 0.0325 -2.4689
C -1.8872 0.0356 -0.4484
C 1.7225 -0.3402 0.7592
C 0.2785 1.2964 -0.6222
C -3.5997 -1.5382 0.0455
H 2.6355 3.6811 -0.3145
H -3.4468 -3.6843 0.0260
H 3.7491 -2.7999 1.8050
O 0.4446 3.6387 0.5473
H -1.9073 -2.8690 -0.2341
C -1.6500 1.8985 -2.1805
H -3.8545 -1.4582 -1.0156
C -2.8439 -2.8251 0.3201
C -0.1791 1.5178 -2.0991
H 4.3871 -0.2815 0.4344
H 0.7508 -0.9703 2.5928
H 2.2426 0.4975 1.2652
H 2.1247 0.4241 -1.2306
H -2.6182 -2.9059 1.3820
C 3.8605 -1.1157 -0.0561
C -0.4834 0.4842 1.6450

Structure: CCO[C@H]1CCC[C@]2(B(O)O)C[C@H](N(C)C)CC[C@H]12